Proton affinities of FC(F)(F)c1nnsn1 (computed, gas phase, 298.15 K, from a machine-learned potential, ±0.5 kcal/mol)

ion formed: atom; proton affinity (kcal/mol)
FC(F)(F)c1nsn[nH+]1: N; 186.3
FC(F)(F)c1n[nH+]sn1: N; 178.1
FC(F)(F)c1nns[nH+]1: N; 174.4